Enthalpies of isomers (calculated, gas phase, 298.15 K, ±0.3 kcal/mol)

C13H20N5O3PS:

isomer                                             enthalpy above the lowest of these (kcal/mol)
C[P@@](CCC[C@H]1CCCN1C#N)[C@H](NO)OC(=O)c1ncsn1    0.0
C[P@@](CCC[C@@H]1CCCN1C#N)[C@H](NO)OC(=O)c1ncsn1   1.7
C[P@@](CCC[C@H]1CCCN1C#N)[C@@H](NO)OC(=O)c1ncsn1   1.8
C[P@@](CCC[C@@H]1CCCN1C#N)[C@@H](NO)OC(=O)c1ncsn1  2.9

C14H18BrN5O3S:

isomer                                                              enthalpy above the lowest of these (kcal/mol)
CS[C@@](O)(/N=N/c1cccnc1)[C@@H]1[C@@H]2C[C@@H]2CN[C@@]1(Br)O/C=N\O  0.0
CS[C@@](O)(/N=N/c1cccnc1)[C@H]1[C@@H]2C[C@@H]2CN[C@@]1(Br)O/C=N/O   0.1

C7H13NO:

isomer                    enthalpy above the lowest of these (kcal/mol)
C[C@@H]1CC[C@@H](CN)C1=O  0.0
C[C@@H]1CC[C@H](CN)C1=O   0.5

C8H16:

isomer           enthalpy above the lowest of these (kcal/mol)
CC/C=C/C(C)(C)C  0.0
CC/C=C\C(C)(C)C  4.1